Bond dissociation enthalpy by substituent, computed (gas phase, 298.15 K, from a machine-learned potential, ±0.02 eV)

| substituent | molecule | product | bond dissociation enthalpy (eV) |
| --- | --- | --- | --- |
| carboxy | O=C(O)CNS(=O)(=O)c1cccc(Cl)c1 | O=C(O)CNS(=O)(=O)c1[c]c(Cl)ccc1 + [H] | 4.960 |
| carbamoyl | NC(=O)CNS(=O)(=O)c1cccc(Cl)c1 | NC(=O)CNS(=O)(=O)c1[c]c(Cl)ccc1 + [H] | 4.983 |
| dimethylamino | CN(C)CNS(=O)(=O)c1cccc(Cl)c1 | CN(C)CNS(=O)(=O)c1[c]c(Cl)ccc1 + [H] | 4.983 |
| acetyl | CC(=O)CNS(=O)(=O)c1cccc(Cl)c1 | CC(=O)CNS(=O)(=O)c1[c]c(Cl)ccc1 + [H] | 5.011 |
| tert-butyl | CC(C)(C)CNS(=O)(=O)c1cccc(Cl)c1 | CC(C)(C)CNS(=O)(=O)c1[c]c(Cl)ccc1 + [H] | 5.023 |
| mercapto | O=S(=O)(NCS)c1cccc(Cl)c1 | O=S(=O)(NCS)c1[c]c(Cl)ccc1 + [H] | 5.025 |
| methylthio | CSCNS(=O)(=O)c1cccc(Cl)c1 | CSCNS(=O)(=O)c1[c]c(Cl)ccc1 + [H] | 5.025 |
| ethynyl | C#CCNS(=O)(=O)c1cccc(Cl)c1 | C#CCNS(=O)(=O)c1[c]c(Cl)ccc1 + [H] | 5.025 |
| methylsulfonyl | CS(=O)(=O)CNS(=O)(=O)c1cccc(Cl)c1 | CS(=O)(=O)CNS(=O)(=O)c1[c]c(Cl)ccc1 + [H] | 5.025 |
| trifluoromethyl | O=S(=O)(NCC(F)(F)F)c1cccc(Cl)c1 | O=S(=O)(NCC(F)(F)F)c1[c]c(Cl)ccc1 + [H] | 5.025 |
| cyano | N#CCNS(=O)(=O)c1cccc(Cl)c1 | N#CCNS(=O)(=O)c1[c]c(Cl)ccc1 + [H] | 5.026 |
| ethyl | CCCNS(=O)(=O)c1cccc(Cl)c1 | CCCNS(=O)(=O)c1[c]c(Cl)ccc1 + [H] | 5.026 |
| amino | NCNS(=O)(=O)c1cccc(Cl)c1 | NCNS(=O)(=O)c1[c]c(Cl)ccc1 + [H] | 5.027 |
| methyl | CCNS(=O)(=O)c1cccc(Cl)c1 | CCNS(=O)(=O)c1[c]c(Cl)ccc1 + [H] | 5.028 |
| vinyl | C=CCNS(=O)(=O)c1cccc(Cl)c1 | C=CCNS(=O)(=O)c1[c]c(Cl)ccc1 + [H] | 5.028 |
| bromo | O=S(=O)(NCBr)c1cccc(Cl)c1 | O=S(=O)(NCBr)c1[c]c(Cl)ccc1 + [H] | 5.029 |
| methoxy | COCNS(=O)(=O)c1cccc(Cl)c1 | COCNS(=O)(=O)c1[c]c(Cl)ccc1 + [H] | 5.033 |
| fluoro | O=S(=O)(NCF)c1cccc(Cl)c1 | O=S(=O)(NCF)c1[c]c(Cl)ccc1 + [H] | 5.035 |
| acetoxy | CC(=O)OCNS(=O)(=O)c1cccc(Cl)c1 | CC(=O)OCNS(=O)(=O)c1[c]c(Cl)ccc1 + [H] | 5.037 |
| hydroxy | O=S(=O)(NCO)c1cccc(Cl)c1 | O=S(=O)(NCO)c1[c]c(Cl)ccc1 + [H] | 5.041 |

| substituent | molecule | product | bond dissociation enthalpy (eV) |
| --- | --- | --- | --- |
| amino | Nc1cc(CO)[nH]n1 | NC1=N[N]C(CO)=C1 + [H] | 4.010 |
| methoxy | COc1cc(CO)[nH]n1 | COC1=N[N]C(CO)=C1 + [H] | 4.223 |
| acetamido | CC(=O)Nc1cc(CO)[nH]n1 | CC(=O)NC1=N[N]C(CO)=C1 + [H] | 4.234 |
| mercapto | OCc1cc(S)n[nH]1 | OCC1=CC(S)=N[N]1 + [H] | 4.243 |
| 4-nitrophenyl | O=[N+]([O-])c1ccc(-c2cc(CO)[nH]n2)cc1 | O=[N+]([O-])c1ccc(C2=N[N]C(CO)=C2)cc1 + [H] | 4.434 |
| chloro | OCc1cc(Cl)n[nH]1 | OCC1=CC(Cl)=N[N]1 + [H] | 4.499 |
| methoxycarbonyl | COC(=O)c1cc(CO)[nH]n1 | COC(=O)C1=N[N]C(CO)=C1 + [H] | 4.701 |
| H | OCc1ccn[nH]1 | OCC1=CC=N[N]1 + [H] | 4.708 |
| trifluoromethyl | OCc1cc(C(F)(F)F)n[nH]1 | OCC1=CC(C(F)(F)F)=N[N]1 + [H] | 4.710 |
| carboxy | O=C(O)c1cc(CO)[nH]n1 | O=C(O)C1=N[N]C(CO)=C1 + [H] | 4.828 |

| substituent | molecule | product | bond dissociation enthalpy (eV) |
| --- | --- | --- | --- |
| vinyl | C=CC1CC(=O)N(F)C1 | C=C[C]1CC(=O)N(F)C1 + [H] | 3.660 |
| phenyl | O=C1CC(c2ccccc2)CN1F | O=C1C[C](c2ccccc2)CN1F + [H] | 3.733 |
| ethynyl | C#CC1CC(=O)N(F)C1 | C#C[C]1CC(=O)N(F)C1 + [H] | 3.790 |
| formyl | O=CC1CC(=O)N(F)C1 | O=C[C]1CC(=O)N(F)C1 + [H] | 3.863 |
| dimethylamino | CN(C)C1CC(=O)N(F)C1 | CN(C)[C]1CC(=O)N(F)C1 + [H] | 3.983 |
| methylthio | CSC1CC(=O)N(F)C1 | CS[C]1CC(=O)N(F)C1 + [H] | 4.008 |
| carbamoyl | NC(=O)C1CC(=O)N(F)C1 | NC(=O)[C]1CC(=O)N(F)C1 + [H] | 4.029 |
| mercapto | O=C1CC(S)CN1F | O=C1C[C](S)CN1F + [H] | 4.046 |
| acetamido | CC(=O)NC1CC(=O)N(F)C1 | CC(=O)N[C]1CC(=O)N(F)C1 + [H] | 4.084 |
| nitro | O=C1CC([N+](=O)[O-])CN1F | O=C1C[C]([N+](=O)[O-])CN1F + [H] | 4.121 |
| cyclopropyl | O=C1CC(C2CC2)CN1F | O=C1C[C](C2CC2)CN1F + [H] | 4.156 |
| hydroxy | O=C1CC(O)CN1F | O=C1C[C](O)CN1F + [H] | 4.168 |
| tert-butyl | CC(C)(C)C1CC(=O)N(F)C1 | CC(C)(C)[C]1CC(=O)N(F)C1 + [H] | 4.199 |
| methyl | CC1CC(=O)N(F)C1 | C[C]1CC(=O)N(F)C1 + [H] | 4.218 |
| ethyl | CCC1CC(=O)N(F)C1 | CC[C]1CC(=O)N(F)C1 + [H] | 4.238 |
| isopropyl | CC(C)C1CC(=O)N(F)C1 | CC(C)[C]1CC(=O)N(F)C1 + [H] | 4.262 |
| acetoxy | CC(=O)OC1CC(=O)N(F)C1 | CC(=O)O[C]1CC(=O)N(F)C1 + [H] | 4.291 |
| hydroxymethyl | O=C1CC(CO)CN1F | O=C1C[C](CO)CN1F + [H] | 4.294 |
| fluoro | O=C1CC(F)CN1F | O=C1C[C](F)CN1F + [H] | 4.338 |
| trifluoromethyl | O=C1CC(C(F)(F)F)CN1F | O=C1C[C](C(F)(F)F)CN1F + [H] | 4.364 |